# Calculated effects of one substituent (gas phase, 298.15 K, machine-learned potential, ±0.6 kcal/mol)

## Bond dissociation enthalpy

| substituent | molecule | product | bond dissociation enthalpy (kcal/mol) |
| --- | --- | --- | --- |
| 4-chlorophenyl | CC(=O)NCSC(=O)Cc1ccc(Cl)cc1 | [CH2]NC(C)=O + O=C([S])Cc1ccc(Cl)cc1 | 73.6 |
| acetoxy | CC(=O)NCSC(=O)COC(C)=O | [CH2]NC(C)=O + CC(=O)OCC(=O)[S] | 73.8 |
| oxiranyl | CC(=O)NCSC(=O)CC1CO1 | [CH2]NC(C)=O + O=C([S])CC1CO1 | 73.1 |
| dihydroxyboryl | CC(=O)NCSC(=O)CB(O)O | [CH2]NC(C)=O + O=C([S])CB(O)O | 72.9 |
| nitro | CC(=O)NCSC(=O)C[N+](=O)[O-] | [CH2]NC(C)=O + O=C([S])C[N+](=O)[O-] | 73.0 |
| H | CC(=O)NCSC(C)=O | [CH2]NC(C)=O + CC(=O)[S] | 72.8 |

| substituent | molecule | product | bond dissociation enthalpy (kcal/mol) |
| --- | --- | --- | --- |
| acetyl | CC(=O)OCOC(=O)C(N)C(C)=O | CC(=O)[CH]C(=O)OCOC(C)=O + [NH2] | 79.3 |
| methoxy | COC(N)C(=O)OCOC(C)=O | CO[CH]C(=O)OCOC(C)=O + [NH2] | 79.5 |
| fluoro | CC(=O)OCOC(=O)C(N)F | CC(=O)OCOC(=O)[CH]F + [NH2] | 89.3 |
| chloro | CC(=O)OCOC(=O)C(N)Cl | CC(=O)OCOC(=O)[CH]Cl + [NH2] | 83.3 |
| phenyl | CC(=O)OCOC(=O)C(N)c1ccccc1 | CC(=O)OCOC(=O)[CH]c1ccccc1 + [NH2] | 69.4 |
| methoxycarbonyl | COC(=O)C(N)C(=O)OCOC(C)=O | COC(=O)[CH]C(=O)OCOC(C)=O + [NH2] | 83.2 |
| ethynyl | C#CC(N)C(=O)OCOC(C)=O | C#C[CH]C(=O)OCOC(C)=O + [NH2] | 70.5 |
| aminomethyl | CC(=O)OCOC(=O)C(N)CN | CC(=O)OCOC(=O)[CH]CN + [NH2] | 81.4 |
| dimethylamino | CC(=O)OCOC(=O)C(N)N(C)C | CC(=O)OCOC(=O)[CH]N(C)C + [NH2] | 69.1 |
| trifluoromethyl | CC(=O)OCOC(=O)C(N)C(F)(F)F | CC(=O)OCOC(=O)[CH]C(F)(F)F + [NH2] | 86.8 |
| methylthio | CSC(N)C(=O)OCOC(C)=O | CS[CH]C(=O)OCOC(C)=O + [NH2] | 74.0 |
| methylsulfonyl | CC(=O)OCOC(=O)C(N)S(C)(=O)=O | CC(=O)OCOC(=O)[CH]S(C)(=O)=O + [NH2] | 88.8 |
| hydroxy | CC(=O)OCOC(=O)C(N)O | CC(=O)OCOC(=O)[CH]O + [NH2] | 76.1 |
| cyano | CC(=O)OCOC(=O)C(N)C#N | CC(=O)OCOC(=O)[CH]C#N + [NH2] | 75.8 |
| isopropyl | CC(=O)OCOC(=O)C(N)C(C)C | CC(=O)OCOC(=O)[CH]C(C)C + [NH2] | 81.7 |
| nitro | CC(=O)OCOC(=O)C(N)[N+](=O)[O-] | CC(=O)OCOC(=O)[CH][N+](=O)[O-] + [NH2] | 90.8 |
| ethyl | CCC(N)C(=O)OCOC(C)=O | CC[CH]C(=O)OCOC(C)=O + [NH2] | 80.3 |
| carbamoyl | CC(=O)OCOC(=O)C(N)C(N)=O | CC(=O)OCOC(=O)[CH]C(N)=O + [NH2] | 79.5 |
| mercapto | CC(=O)OCOC(=O)C(N)S | CC(=O)OCOC(=O)[CH]S + [NH2] | 72.9 |
| acetamido | CC(=O)NC(N)C(=O)OCOC(C)=O | CC(=O)N[CH]C(=O)OCOC(C)=O + [NH2] | 73.8 |

## Proton affinity

| substituent | molecule | product | proton affinity (kcal/mol) |
| --- | --- | --- | --- |
| dimethylamino | CN(C)C1CCN(Cc2ccccc2)C1 | CN(C)C1CC[NH+](Cc2ccccc2)C1 | 238.2 |
| acetyl | CC(=O)C1CCN(Cc2ccccc2)C1 | CC(=O)C1CC[NH+](Cc2ccccc2)C1 | 238.6 |
| acetoxy | CC(=O)OC1CCN(Cc2ccccc2)C1 | CC(=O)OC1CC[NH+](Cc2ccccc2)C1 | 238.5 |
| carbamoyl | NC(=O)C1CCN(Cc2ccccc2)C1 | NC(=O)C1CC[NH+](Cc2ccccc2)C1 | 239.9 |
| formyl | O=CC1CCN(Cc2ccccc2)C1 | O=CC1CC[NH+](Cc2ccccc2)C1 | 234.4 |
| methoxy | COC1CCN(Cc2ccccc2)C1 | COC1CC[NH+](Cc2ccccc2)C1 | 237.2 |
| vinyl | C=CC1CCN(Cc2ccccc2)C1 | C=CC1CC[NH+](Cc2ccccc2)C1 | 235.4 |
| bromo | BrC1CCN(Cc2ccccc2)C1 | BrC1CC[NH+](Cc2ccccc2)C1 | 231.6 |
| methylthio | CSC1CCN(Cc2ccccc2)C1 | CSC1CC[NH+](Cc2ccccc2)C1 | 236.3 |
| tert-butyl | CC(C)(C)C1CCN(Cc2ccccc2)C1 | CC(C)(C)C1CC[NH+](Cc2ccccc2)C1 | 236.5 |
| aminomethyl | NCC1CCN(Cc2ccccc2)C1 | NCC1CC[NH+](Cc2ccccc2)C1 | 244.2 |
| acetamido | CC(=O)NC1CCN(Cc2ccccc2)C1 | CC(=O)NC1CC[NH+](Cc2ccccc2)C1 | 244.7 |
| ethynyl | C#CC1CCN(Cc2ccccc2)C1 | C#CC1CC[NH+](Cc2ccccc2)C1 | 233.4 |
| mercapto | SC1CCN(Cc2ccccc2)C1 | SC1CC[NH+](Cc2ccccc2)C1 | 233.8 |
| chloro | ClC1CCN(Cc2ccccc2)C1 | ClC1CC[NH+](Cc2ccccc2)C1 | 231.5 |
| phenyl | c1ccc(CN2CCC(c3ccccc3)C2)cc1 | c1ccc(C[NH+]2CCC(c3ccccc3)C2)cc1 | 236.1 |
| methyl | CC1CCN(Cc2ccccc2)C1 | CC1CC[NH+](Cc2ccccc2)C1 | 234.9 |
| cyclopropyl | c1ccc(CN2CCC(C3CC3)C2)cc1 | c1ccc(C[NH+]2CCC(C3CC3)C2)cc1 | 235.4 |
| carboxy | O=C(O)C1CCN(Cc2ccccc2)C1 | O=C(O)C1CC[NH+](Cc2ccccc2)C1 | 236.6 |
| amino | NC1CCN(Cc2ccccc2)C1 | NC1CC[NH+](Cc2ccccc2)C1 | 239.3 |